Reaction energies, calculated (isolated molecules, 298.15 K, machine-learned potential, ±3 kJ/mol):

reaction: ΔH (kJ/mol) | Gibbs energy of reaction (kJ/mol)
- COC(=O)c1cc([N+](=O)[O-])no1 + ClCl (chlorine) → O=C(OCCl)c1cc([N+](=O)[O-])no1 + Cl (hydrogen chloride): -111.3 | -107.6
- COC(=O)c1cc([N+](=O)[O-])no1 + O[N+](=O)[O-] (nitric acid) → COC(=O)c1onc([N+](=O)[O-])c1[N+](=O)[O-] + O (water): -51.5 | -46.6
- CP(C)C1CCC2CCNCCCC21C(=O)c1nnno1 + C#N (hydrogen cyanide) → CP(C)C1CCC2CCNCCCC21C(O)(C#N)c1nnno1: -16.9 | 35.3
- CP(C)C1CCC2CCNCCCC21C(=O)c1nnno1 + ClCl (chlorine) → CP(C)C1CCC2(Cl)CCNCCCC12C(=O)c1nnno1 + Cl (hydrogen chloride): -89.6 | -86.2
- CC(C)(C)C1C=C1B(O)O + O (water) → CC(C)(C)C1CC1(O)B(O)O: -119.0 | -67.6
- CC(C)(C)C1C=C1B(O)O + [H][H] (hydrogen) → CC(C)(C)C1CC1B(O)O: -208.4 | -169.4